## Heats of reaction, calculated (isolated molecules, 298.15 K, ±0.02 eV)

reaction	type	ΔH (eV)
O=CCOCCl + methylamine, CN → CN=CCOCCl + water, O	imine formation with methylamine	-0.253
O=CCOCCl + hydrogen, [H][H] → OCCOCCl	hydrogenation of the C=O bond	-0.905
O=CCOCCl + hydroxylamine, NO → ON=CCOCCl + water, O	oxime formation	-0.597
O=CCOCCl + chlorine, ClCl → O=CCOC(Cl)Cl + hydrogen chloride, Cl	chlorination of a saturated carbon	-1.203
O=CCOCCl + methane, C → acetaldehyde, CC=O + COCCl	exchange of groups with methane	0.072
O=CCOCCl + hydrogen cyanide, C#N → N#CC(O)COCCl	addition of hydrogen cyanide to the carbonyl group	-0.653
O=CCOCCl + hydrogen peroxide, OO → O=C(O)COCCl + water, O	oxidation of the C(=O)-H group with hydrogen peroxide	-3.838
O=CCOCCl + methanol, CO → COC(O)COCCl	addition of methanol to the carbonyl group	-0.600